# Bond dissociation enthalpy by substituent (calculated, gas phase, 298.15 K, machine-learned potential, ±2 kJ/mol)

substituent: molecule; product; bond dissociation enthalpy (kJ/mol)
- vinyl: C=CCOc1cccc(C=O)c1; C=C[CH]Oc1cccc(C=O)c1 + [H]; 345
- phenyl: O=Cc1cccc(OCc2ccccc2)c1; O=Cc1cccc(O[CH]c2ccccc2)c1 + [H]; 358
- cyano: N#CCOc1cccc(C=O)c1; N#C[CH]Oc1cccc(C=O)c1 + [H]; 373
- carboxy: O=Cc1cccc(OCC(=O)O)c1; O=Cc1cccc(O[CH]C(=O)O)c1 + [H]; 376
- dimethylamino: CN(C)COc1cccc(C=O)c1; CN(C)[CH]Oc1cccc(C=O)c1 + [H]; 397
- ethyl: CCCOc1cccc(C=O)c1; CC[CH]Oc1cccc(C=O)c1 + [H]; 406
- chloro: O=Cc1cccc(OCCl)c1; O=Cc1cccc(O[CH]Cl)c1 + [H]; 407
- methoxy: COCOc1cccc(C=O)c1; CO[CH]Oc1cccc(C=O)c1 + [H]; 409
- hydroxymethyl: O=Cc1cccc(OCCO)c1; O=Cc1cccc(O[CH]CO)c1 + [H]; 409
- trifluoromethyl: O=Cc1cccc(OCC(F)(F)F)c1; O=Cc1cccc(O[CH]C(F)(F)F)c1 + [H]; 410
- H: COc1cccc(C=O)c1; [CH2]Oc1cccc(C=O)c1 + [H]; 411
- fluoro: O=Cc1cccc(OCF)c1; O=Cc1cccc(O[CH]F)c1 + [H]; 419

- acetyl: CC(=O)CNCBr; CC(=O)CN[CH]Br + [H]; 404
- methoxy: COCNCBr; COCN[CH]Br + [H]; 404
- formyl: O=CCNCBr; O=CCN[CH]Br + [H]; 405
- mercapto: SCNCBr; SCN[CH]Br + [H]; 405
- hydroxymethyl: OCCNCBr; OCCN[CH]Br + [H]; 406
- carboxy: O=C(O)CNCBr; O=C(O)CN[CH]Br + [H]; 406
- acetamido: CC(=O)NCNCBr; CC(=O)NCN[CH]Br + [H]; 406
- hydroxy: OCNCBr; OCN[CH]Br + [H]; 406
- isopropyl: CC(C)CNCBr; CC(C)CN[CH]Br + [H]; 407
- trifluoromethyl: FC(F)(F)CNCBr; FC(F)(F)CN[CH]Br + [H]; 408
- H: CNCBr; CN[CH]Br + [H]; 408
- acetoxy: CC(=O)OCNCBr; CC(=O)OCN[CH]Br + [H]; 408